**Reaction enthalpies from bond strengths, calculated (isolated molecules, 298.15 K, bond dissociation enthalpies in kJ/mol, ±1.8 kJ/mol)**

CC(F)CCCO + hydrogen, [H][H] → OCCCCF + methane, C; broken C-C in CC(F)CCCO 387.3, H-H in hydrogen, [H][H] 435.4; formed C-H in OCCCCF 416.9, C-H in methane, C 438.0; ΔH 822.7 - 854.9 = -32.2 kJ/mol